## Enthalpies of homolysis, calculated (isolated molecules, 298.15 K, some bonds left out, ±0.02 eV)

### COC(CC(=O)O)(OC)C(C)C

{"bond": "C-O", "radicals_formed": "[CH3] + COC([O])(CC(=O)O)C(C)C", "enthalpy_of_homolysis_ev": 3.578}
{"bond": "C-O", "radicals_formed": "C[O] + CO[C](CC(=O)O)C(C)C", "enthalpy_of_homolysis_ev": 3.821}
{"bond": "C-C", "radicals_formed": "CO[C](OC)C(C)C + [CH2]C(=O)O", "enthalpy_of_homolysis_ev": 3.535}
{"bond": "C-C", "radicals_formed": "[CH2]C(OC)(OC)C(C)C + O=[C]O", "enthalpy_of_homolysis_ev": 3.978}
{"bond": "C-O", "radicals_formed": "COC(C[C]=O)(OC)C(C)C + [OH]", "enthalpy_of_homolysis_ev": 4.743}
{"bond": "C-C", "radicals_formed": "CO[C](CC(=O)O)OC + C[CH]C", "enthalpy_of_homolysis_ev": 3.670}
{"bond": "C-C", "radicals_formed": "C[CH]C(CC(=O)O)(OC)OC + [CH3]", "enthalpy_of_homolysis_ev": 3.757}
{"bond": "C-H", "radicals_formed": "[CH2]OC(CC(=O)O)(OC)C(C)C + [H]", "enthalpy_of_homolysis_ev": 4.195}
{"bond": "C-H", "radicals_formed": "COC([CH]C(=O)O)(OC)C(C)C + [H]", "enthalpy_of_homolysis_ev": 4.332}
{"bond": "O-H", "radicals_formed": "COC(CC([O])=O)(OC)C(C)C + [H]", "enthalpy_of_homolysis_ev": 4.741}
{"bond": "C-H", "radicals_formed": "COC(CC(=O)O)(OC)[C](C)C + [H]", "enthalpy_of_homolysis_ev": 4.115}
{"bond": "C-H", "radicals_formed": "[CH2]C(C)C(CC(=O)O)(OC)OC + [H]", "enthalpy_of_homolysis_ev": 4.390}

### COC(CC(C)(C)C)OC

{"bond": "C-O", "radicals_formed": "[CH3] + COC([O])CC(C)(C)C", "enthalpy_of_homolysis_ev": 3.555}
{"bond": "C-O", "radicals_formed": "C[O] + CO[CH]CC(C)(C)C", "enthalpy_of_homolysis_ev": 3.780}
{"bond": "C-C", "radicals_formed": "CO[CH]OC + [CH2]C(C)(C)C", "enthalpy_of_homolysis_ev": 3.793}
{"bond": "C-C", "radicals_formed": "[CH2]C(OC)OC + C[C](C)C", "enthalpy_of_homolysis_ev": 3.733}
{"bond": "C-C", "radicals_formed": "COC(C[C](C)C)OC + [CH3]", "enthalpy_of_homolysis_ev": 3.727}
{"bond": "C-H", "radicals_formed": "[CH2]OC(CC(C)(C)C)OC + [H]", "enthalpy_of_homolysis_ev": 4.169}
{"bond": "C-H", "radicals_formed": "CO[C](CC(C)(C)C)OC + [H]", "enthalpy_of_homolysis_ev": 4.144}
{"bond": "C-H", "radicals_formed": "COC([CH]C(C)(C)C)OC + [H]", "enthalpy_of_homolysis_ev": 4.305}
{"bond": "C-H", "radicals_formed": "[CH2]C(C)(C)CC(OC)OC + [H]", "enthalpy_of_homolysis_ev": 4.407}

### COC(CC(C)=O)OC

{"bond": "C-O", "radicals_formed": "[CH3] + COC([O])CC(C)=O", "enthalpy_of_homolysis_ev": 3.575}
{"bond": "C-O", "radicals_formed": "C[O] + CO[CH]CC(C)=O", "enthalpy_of_homolysis_ev": 3.822}
{"bond": "C-C", "radicals_formed": "CO[CH]OC + [CH2]C(C)=O", "enthalpy_of_homolysis_ev": 3.595}
{"bond": "C-C", "radicals_formed": "[CH2]C(OC)OC + C[C]=O", "enthalpy_of_homolysis_ev": 3.655}
{"bond": "C-C", "radicals_formed": "COC(C[C]=O)OC + [CH3]", "enthalpy_of_homolysis_ev": 3.695}
{"bond": "C-H", "radicals_formed": "[CH2]OC(CC(C)=O)OC + [H]", "enthalpy_of_homolysis_ev": 4.175}
{"bond": "C-H", "radicals_formed": "CO[C](CC(C)=O)OC + [H]", "enthalpy_of_homolysis_ev": 4.112}
{"bond": "C-H", "radicals_formed": "COC([CH]C(C)=O)OC + [H]", "enthalpy_of_homolysis_ev": 4.130}
{"bond": "C-H", "radicals_formed": "[CH2]C(=O)CC(OC)OC + [H]", "enthalpy_of_homolysis_ev": 4.190}

### COC(CC(F)(F)F)OC

{"bond": "C-O", "radicals_formed": "[CH3] + COC([O])CC(F)(F)F", "enthalpy_of_homolysis_ev": 3.659}
{"bond": "C-O", "radicals_formed": "C[O] + CO[CH]CC(F)(F)F", "enthalpy_of_homolysis_ev": 3.791}
{"bond": "C-C", "radicals_formed": "CO[CH]OC + [CH2]C(F)(F)F", "enthalpy_of_homolysis_ev": 3.912}
{"bond": "C-C", "radicals_formed": "[CH2]C(OC)OC + F[C](F)F", "enthalpy_of_homolysis_ev": 4.359}
{"bond": "C-F", "radicals_formed": "COC(C[C](F)F)OC + [F]", "enthalpy_of_homolysis_ev": 5.503}
{"bond": "C-H", "radicals_formed": "[CH2]OC(CC(F)(F)F)OC + [H]", "enthalpy_of_homolysis_ev": 4.198}
{"bond": "C-H", "radicals_formed": "CO[C](CC(F)(F)F)OC + [H]", "enthalpy_of_homolysis_ev": 4.173}
{"bond": "C-H", "radicals_formed": "COC([CH]C(F)(F)F)OC + [H]", "enthalpy_of_homolysis_ev": 4.480}

### COC(CC(F)F)(OC)OC

{"bond": "C-O", "radicals_formed": "[CH3] + COC([O])(CC(F)F)OC", "enthalpy_of_homolysis_ev": 3.822}
{"bond": "C-O", "radicals_formed": "C[O] + CO[C](CC(F)F)OC", "enthalpy_of_homolysis_ev": 3.953}
{"bond": "C-C", "radicals_formed": "CO[C](OC)OC + [CH2]C(F)F", "enthalpy_of_homolysis_ev": 3.875}
{"bond": "C-C", "radicals_formed": "[CH2]C(OC)(OC)OC + F[CH]F", "enthalpy_of_homolysis_ev": 4.184}
{"bond": "C-F", "radicals_formed": "COC(C[CH]F)(OC)OC + [F]", "enthalpy_of_homolysis_ev": 5.248}
{"bond": "C-H", "radicals_formed": "[CH2]OC(CC(F)F)(OC)OC + [H]", "enthalpy_of_homolysis_ev": 4.190}
{"bond": "C-H", "radicals_formed": "COC([CH]C(F)F)(OC)OC + [H]", "enthalpy_of_homolysis_ev": 4.417}
{"bond": "C-H", "radicals_formed": "COC(C[C](F)F)(OC)OC + [H]", "enthalpy_of_homolysis_ev": 4.456}

### COC(CC(N)=O)(OC)c1ccc([N+](=O)[O-])cc1

{"bond": "C-O", "radicals_formed": "[CH3] + COC([O])(CC(N)=O)c1ccc([N+](=O)[O-])cc1", "enthalpy_of_homolysis_ev": 3.674}
{"bond": "C-O", "radicals_formed": "C[O] + CO[C](CC(N)=O)c1ccc([N+](=O)[O-])cc1", "enthalpy_of_homolysis_ev": 3.337}
{"bond": "C-C", "radicals_formed": "CO[C](OC)c1ccc([N+](=O)[O-])cc1 + [CH2]C(N)=O", "enthalpy_of_homolysis_ev": 3.196}
{"bond": "C-C", "radicals_formed": "[CH2]C(OC)(OC)c1ccc([N+](=O)[O-])cc1 + N[C]=O", "enthalpy_of_homolysis_ev": 3.826}
{"bond": "C-N", "radicals_formed": "COC(C[C]=O)(OC)c1ccc([N+](=O)[O-])cc1 + [NH2]", "enthalpy_of_homolysis_ev": 4.345}
{"bond": "C-C", "radicals_formed": "CO[C](CC(N)=O)OC + O=[N+]([O-])c1cc[c]cc1", "enthalpy_of_homolysis_ev": 4.295}
{"bond": "C-H", "radicals_formed": "[CH2]OC(CC(N)=O)(OC)c1ccc([N+](=O)[O-])cc1 + [H]", "enthalpy_of_homolysis_ev": 4.224}
{"bond": "C-H", "radicals_formed": "COC([CH]C(N)=O)(OC)c1ccc([N+](=O)[O-])cc1 + [H]", "enthalpy_of_homolysis_ev": 4.203}
{"bond": "N-H", "radicals_formed": "COC(CC([NH])=O)(OC)c1ccc([N+](=O)[O-])cc1 + [H]", "enthalpy_of_homolysis_ev": 4.880}
{"bond": "C-H", "radicals_formed": "COC(CC(N)=O)(OC)c1[c]cc([N+](=O)[O-])cc1 + [H]", "enthalpy_of_homolysis_ev": 4.939}
{"bond": "C-H", "radicals_formed": "COC(CC(N)=O)(OC)c1c[c]c([N+](=O)[O-])cc1 + [H]", "enthalpy_of_homolysis_ev": 5.005}

### COC(CC1CC1)(OC)C(N)=O

{"bond": "C-O", "radicals_formed": "[CH3] + COC([O])(CC1CC1)C(N)=O", "enthalpy_of_homolysis_ev": 3.474}
{"bond": "C-O", "radicals_formed": "C[O] + CO[C](CC1CC1)C(N)=O", "enthalpy_of_homolysis_ev": 3.480}
{"bond": "C-C", "radicals_formed": "CO[C](OC)C(N)=O + [CH2]C1CC1", "enthalpy_of_homolysis_ev": 3.407}
{"bond": "C-C", "radicals_formed": "[CH2]C(OC)(OC)C(N)=O + [CH]1CC1", "enthalpy_of_homolysis_ev": 4.324}
{"bond": "C-C", "radicals_formed": "CO[C](CC1CC1)OC + N[C]=O", "enthalpy_of_homolysis_ev": 3.651}
{"bond": "C-N", "radicals_formed": "COC([C]=O)(CC1CC1)OC + [NH2]", "enthalpy_of_homolysis_ev": 4.386}
{"bond": "C-H", "radicals_formed": "[CH2]OC(CC1CC1)(OC)C(N)=O + [H]", "enthalpy_of_homolysis_ev": 4.234}
{"bond": "C-H", "radicals_formed": "COC([CH]C1CC1)(OC)C(N)=O + [H]", "enthalpy_of_homolysis_ev": 4.197}
{"bond": "C-H", "radicals_formed": "COC(C[C]1CC1)(OC)C(N)=O + [H]", "enthalpy_of_homolysis_ev": 4.604}
{"bond": "C-H", "radicals_formed": "COC(CC1[CH]C1)(OC)C(N)=O + [H]", "enthalpy_of_homolysis_ev": 4.663}
{"bond": "N-H", "radicals_formed": "COC(CC1CC1)(OC)C([NH])=O + [H]", "enthalpy_of_homolysis_ev": 4.947}

### COC(CC1CC1)OC

{"bond": "C-O", "radicals_formed": "[CH3] + COC([O])CC1CC1", "enthalpy_of_homolysis_ev": 3.567}
{"bond": "C-O", "radicals_formed": "C[O] + CO[CH]CC1CC1", "enthalpy_of_homolysis_ev": 3.871}
{"bond": "C-C", "radicals_formed": "CO[CH]OC + [CH2]C1CC1", "enthalpy_of_homolysis_ev": 3.733}
{"bond": "C-C", "radicals_formed": "[CH2]C(OC)OC + [CH]1CC1", "enthalpy_of_homolysis_ev": 4.323}
{"bond": "C-H", "radicals_formed": "[CH2]OC(CC1CC1)OC + [H]", "enthalpy_of_homolysis_ev": 4.199}
{"bond": "C-H", "radicals_formed": "CO[C](CC1CC1)OC + [H]", "enthalpy_of_homolysis_ev": 4.201}
{"bond": "C-H", "radicals_formed": "COC([CH]C1CC1)OC + [H]", "enthalpy_of_homolysis_ev": 4.220}
{"bond": "C-H", "radicals_formed": "COC(C[C]1CC1)OC + [H]", "enthalpy_of_homolysis_ev": 4.629}
{"bond": "C-H", "radicals_formed": "COC(CC1[CH]C1)OC + [H]", "enthalpy_of_homolysis_ev": 4.717}